# Calculated heats of reaction (isolated molecules, 298.15 K, ±0.03 eV)

| reaction | type | ΔH (eV) | ΔG (eV) | log10 K |
| --- | --- | --- | --- | --- |
| C=C(N)C(=O)NCC=O + O ⇌ NC(CO)C(=O)NCC=O | reverse of the loss of water | -0.240 | 0.285 | -4.8 |
| NC(CO)C(=O)O + NCC=O ⇌ NC(CO)C(=O)NCC=O + O | reverse of the hydrolysis of the C(=O)-N bond | -0.376 | -0.271 | 4.6 |
| C=CCOC(=O)O + NCCN ⇌ C=CCOC(=O)NCCN + O | reverse of the hydrolysis of the C(=O)-N bond | -0.405 | -0.366 | 6.2 |
| C=CCOC(=O)NCC(N)Cl + Cl ⇌ C=CCOC(=O)NCCN + ClCl | reverse of the chlorination of a saturated carbon | 1.531 | 1.481 | -25.0 |
| C#CC(Cl)CC(=O)F + Cl ⇌ C#CCCC(=O)F + ClCl | reverse of the chlorination of a saturated carbon | 1.068 | 1.036 | -17.5 |
| C=CCCC(=O)F ⇌ C#CCCC(=O)F + [H][H] | reverse of the hydrogenation of the C#C bond to C=C | 1.754 | 1.362 | -23.0 |
| C#Cc1[nH]nc(C2CC2)c1Cl + Cl ⇌ C#Cc1cc(C2CC2)n[nH]1 + ClCl | reverse of the chlorination of the aromatic ring | 1.142 | 1.125 | -19.0 |
| C#Cc1cc(C2CC2Cl)n[nH]1 + Cl ⇌ C#Cc1cc(C2CC2)n[nH]1 + ClCl | reverse of the chlorination of a saturated carbon | 1.238 | 1.217 | -20.6 |
| COC(Cl)OC[Si](C)(C)C + Cl ⇌ COCOC[Si](C)(C)C + ClCl | reverse of the chlorination of a saturated carbon | 1.483 | 1.453 | -24.6 |
| COCOC[Si](C)(C)CCl + Cl ⇌ COCOC[Si](C)(C)C + ClCl | reverse of the chlorination of a saturated carbon | 1.118 | 1.092 | -18.5 |
| CN=CC=CC=COC(F)(F)F + O ⇌ O=CC=CC=COC(F)(F)F + CN | reverse of the imine formation with methylamine | 0.250 | 0.194 | -3.3 |
| O=CC=CCCOC(F)(F)F ⇌ O=CC=CC=COC(F)(F)F + [H][H] | reverse of the hydrogenation of the C=C bond | 1.101 | 0.723 | -12.2 |
| CS(=O)c1cocc1S(C)(=O)=O + O ⇌ CSc1cocc1S(C)(=O)=O + OO | reverse of the oxidation of the sulfur atom with hydrogen peroxide | 2.144 | 2.059 | -34.8 |
| CS(=O)(=O)c1cocc1SCCl + Cl ⇌ CSc1cocc1S(C)(=O)=O + ClCl | reverse of the chlorination of a saturated carbon | 1.180 | 1.147 | -19.4 |
| C#N + CC(C)S(C)=O ⇌ CC(C#N)S(C)=O + C | reverse of the exchange of groups with methane | -0.294 | -0.274 | 4.6 |
| CS(=O)C(C#N)CCl + Cl ⇌ CC(C#N)S(C)=O + ClCl | reverse of the chlorination of a saturated carbon | 1.078 | 1.055 | -17.8 |
| CC(=O)c1cccc(NC(=O)CC(N)=O)c1 ⇌ CC(=O)c1cccc(NC(=O)CC#N)c1 + O | reverse of the addition of water to the C≡N bond | 0.929 | 0.425 | -7.2 |
| CC(O)(O)c1cccc(NC(=O)CC#N)c1 ⇌ CC(=O)c1cccc(NC(=O)CC#N)c1 + O | reverse of the hydration of the carbonyl group | 0.142 | -0.371 | 6.3 |
| C#Cc1cccc(N)c1 + 2 O ⇌ C#Cc1cccc([N+](=O)[O-])c1 + 3 [H][H] | reverse of the reduction of the nitro group with hydrogen | 4.788 | 4.648 | -78.6 |
| C#Cc1cc([N+](=O)[O-])ccc1Cl + Cl ⇌ C#Cc1cccc([N+](=O)[O-])c1 + ClCl | reverse of the chlorination of the aromatic ring | 1.194 | 1.171 | -19.8 |
| C#CC1(F)CCC(Cl)S1 + Br ⇌ C#CC1(F)CCC(Br)S1 + Cl | reverse of the exchange of bromine for chlorine | -0.086 | -0.082 | 1.4 |
| C#CC1(F)CCC(N)S1 + Br ⇌ C#CC1(F)CCC(Br)S1 + N | reverse of the exchange of bromine for amino | -0.052 | -0.071 | 1.2 |